Calculated positions (Å), a molecule relaxed and distorted. Atoms in the order of the SMILES, hydrogens last

CCSCCCl:

248.0 kcal/mol higher:
{"atoms": ["C", "C", "S", "C", "C", "Cl", "H", "H", "H", "H", "H", "H", "H", "H", "H"],
 "positions": [[0.956, 0.672, -1.669], [-0.366, 0.358, -1.519], [-1.139, 1.017, -0.024], [-0.385, 0.211, 1.215], [-0.769, -1.133, 1.55], [0.415, -1.799, 2.852], [1.019, 1.392, -1.708], [1.448, 0.058, -2.613], [1.742, 0.042, -1.205], [-1.141, 0.584, -2.316], [-0.847, -0.822, -1.305], [0.909, 0.488, 1.275], [-0.463, 1.18, 2.31], [-1.749, -1.248, 2.138], [-0.349, -1.52, 0.822]]}

Relaxed:
{"atoms": ["C", "C", "S", "C", "C", "Cl", "H", "H", "H", "H", "H", "H", "H", "H", "H"],
 "positions": [[1.023, 0.538, -1.685], [-0.451, 0.274, -1.43], [-1.132, 1.138, 0.008], [-0.183, 0.405, 1.357], [-0.584, -1.03, 1.616], [0.385, -1.713, 2.956], [1.214, 1.606, -1.769], [1.336, 0.052, -2.609], [1.645, 0.144, -0.882], [-1.053, 0.647, -2.259], [-0.654, -0.793, -1.347], [0.885, 0.479, 1.16], [-0.399, 1.016, 2.232], [-1.629, -1.1, 1.901], [-0.403, -1.662, 0.752]]}